Geometry, calculated (gas phase, Å, at the energy minimum)

21
C8H10O2S
H 1.6493 2.2809 2.4074
H -0.6572 1.4967 1.9540
C -0.0514 2.6948 0.2857
H -1.0393 2.7465 -0.1691
H -1.9318 -2.5979 -0.2854
C 0.0911 1.4492 1.1590
H 0.1056 3.5942 0.8805
C 0.0967 -2.5756 -2.3256
C -0.2241 -1.6760 -1.2198
H -0.4473 -4.1576 -3.1375
S 0.7302 -0.2695 -0.9726
H 0.6890 2.6870 -0.5152
H -1.9211 -0.5921 1.4385
O -0.7431 -3.6315 -2.3846
H 2.2515 1.3509 1.0346
H 1.5814 0.5130 2.4343
C 1.4764 1.3923 1.8009
O 1.0010 -2.4158 -3.1082
C -0.2120 0.1974 0.3876
C -1.2173 -0.7058 0.6274
C -1.2276 -1.7811 -0.2918

Structure: CC(C)c1ccc(C(=O)O)s1

32
C11H16O4S
S -0.5559 -1.2106 3.4727
C 0.6324 0.1300 3.3837
C -1.3862 -0.0850 -1.4690
C -0.9121 -1.3414 1.7039
C -0.0470 -2.0372 -0.5707
C 0.9145 1.4724 -1.6551
C -0.3218 2.0143 -1.9952
O 0.2230 -2.4327 3.8440
H 1.8208 2.0525 -1.7328
H 1.1609 -1.5430 1.1209
O 0.2801 -3.4075 1.3032
H 1.3456 3.7061 -3.2600
H -1.8320 -1.9179 1.6179
C 0.9829 0.1490 -1.2212
H 0.2879 5.0774 -2.8619
H -1.0926 -0.3301 1.3371
H -1.1487 -3.5878 -0.3800
C -0.1553 -0.6398 -1.1137
H 1.0105 0.2708 4.3929
H 1.1374 4.2109 -1.5645
O -1.2279 -2.7563 -0.8593
H 1.9512 -0.2695 -0.9738
H 0.8158 -2.5375 -1.0245
H -2.2753 -0.6952 -1.4088
C -1.4705 1.2264 -1.9060
H -2.4183 1.6612 -2.1894
O -0.5095 3.2892 -2.4281
C 0.2043 -2.0452 0.9396
H 1.4469 -0.1348 2.7139
C 0.6397 4.1064 -2.5302
H 0.1224 1.0303 3.0451
H 0.3767 -3.4254 2.2694

Structure: COc1ccc([C@H](O)[C@H](O)C[S@](C)=O)cc1

32
C11H16O4S
H 2.3061 0.9098 -2.3258
H -1.3717 -0.0507 -0.4540
C -0.0769 1.1082 1.6712
H -4.6015 0.5918 -0.8505
C 4.0116 -0.7919 -2.9959
C 2.8266 -0.6728 -0.9545
C 1.6759 -0.6259 1.1623
H -3.6299 -0.4891 -1.9090
H 0.6872 1.9399 -0.8001
S -3.3645 -0.9982 0.4024
H 3.1129 -0.7877 -3.6153
H 4.7551 -1.4432 -3.4422
O -2.1850 0.8745 2.6755
O 0.4353 1.1833 2.9864
H -2.4997 1.2172 0.1319
H -5.1298 -1.0872 -1.1516
C -4.2730 -0.4294 -1.0323
C -2.0561 0.2426 0.3437
O -4.2011 -0.6649 1.5942
O 3.7467 -1.3241 -1.7133
C 2.1350 0.4638 -1.3585
C 1.2125 1.0460 -0.4866
H 1.5146 -1.0344 2.1501
H -3.0411 0.4190 2.6454
H -1.0866 -0.7466 1.9974
H 4.4092 0.2222 -2.9280
C 0.9642 0.5122 0.7686
C 2.5960 -1.2127 0.3142
H -0.3264 1.3333 3.5573
C -1.3585 0.2743 1.6975
H 3.1548 -2.0886 0.6111
H -0.3420 2.1095 1.3083

Structure: COc1ccc([C@H](O)[C@@H](O)C[S@](C)=O)cc1

18
C6H11N
H 2.8095 -0.0593 0.8165
H 1.9242 1.1278 -1.1176
H -3.4543 1.0831 -1.9245
C -1.3347 -0.2532 0.8380
C 1.3022 0.7537 -0.2971
H -0.8801 0.5753 1.3822
H 0.3612 -1.4961 1.1809
N 2.0372 0.5803 0.9562
H 2.4426 1.4578 1.2522
H -0.6994 -2.0849 -0.0946
H -1.9644 -0.7869 1.5505
H 1.4474 -1.2679 -0.9976
C -0.2375 -1.1897 0.3242
H 0.5262 1.5015 -0.1273
C 0.6615 -0.5555 -0.7316
C -2.8506 0.7052 -1.1375
C -2.1766 0.2787 -0.2329
H 0.0857 -0.3701 -1.6400

Structure: C#CCCCCN